## Reaction energies, computed (isolated molecules, 298.15 K, ±0.02 eV)

| reaction | reaction enthalpy (eV) | ΔG (eV) |
| --- | --- | --- |
| OC(Cl)CCCF + ClCl -> OC(Cl)(Cl)CCCF + Cl | -1.284 | -1.276 |
| OC(Cl)CCCF -> OC=CCCF + Cl | 0.626 | 0.150 |
| OC(Cl)CCCF + O -> OC(O)CCCF + Cl | 0.010 | -0.002 |
| OC(Cl)CCCF -> FCCC=CCl + O | 0.598 | 0.075 |
| OC(Cl)CCCF + C -> CCCC(O)Cl + CF | 0.262 | 0.169 |
| OC(Cl)CCCF + C -> CCC(O)Cl + CCF | 0.093 | -0.028 |
| OC(Cl)CCCF + ClCl -> OC(Cl)C(Cl)CCF + Cl | -1.249 | -1.218 |
| OC(Cl)CCCF -> O=C(Cl)CCCF + [H][H] | 0.456 | 0.041 |
| OC(Cl)CCc1ccc(Cl)cc1 -> ClC=CCc1ccc(Cl)cc1 + O | 0.630 | 0.129 |
| OC(Cl)CCc1ccc(Cl)cc1 + ClCl -> OC(Cl)CCc1ccc(Cl)cc1Cl + Cl | -1.236 | -1.206 |
| OC(Cl)CCc1ccc(Cl)cc1 + O[N+](=O)[O-] -> O=[N+]([O-])c1cc(Cl)ccc1CCC(O)Cl + O | -1.145 | -1.076 |
| OC(Cl)CCc1ccc(Cl)cc1 + C -> CCCc1ccc(Cl)cc1 + OCCl | 0.377 | 0.242 |
| OC(Cl)CCc1ccc(Cl)cc1 -> OC=CCc1ccc(Cl)cc1 + Cl | 0.727 | 0.239 |
| OC(Cl)CCc1ccc(Cl)cc1 + O[N+](=O)[O-] -> O=[N+]([O-])c1cc(CCC(O)Cl)ccc1Cl + O | -1.014 | -0.947 |
| OC(Cl)CCc1ccc(Cl)cc1 + ClCl -> OC(Cl)CCc1ccc(Cl)c(Cl)c1 + Cl | -1.184 | -1.149 |
| OC(Cl)CCc1ccc(Cl)cc1 + ClCl -> OC(Cl)C(Cl)Cc1ccc(Cl)cc1 + Cl | -1.288 | -1.246 |
| OCC(Cl)CCCl + O -> OCC(O)CCCl + Cl | 0.209 | 0.214 |
| OCC(Cl)CCCl + ClCl -> OCC(Cl)C(Cl)CCl + Cl | -1.145 | -1.104 |
| OCC(Cl)CCCl + C -> CCCCl + OCCCl | 0.260 | 0.154 |
| OCC(Cl)CCCl -> OC=CCCCl + Cl | 0.566 | 0.104 |
| OCC(Cl)CCCl -> O=CC(Cl)CCCl + [H][H] | 0.904 | 0.509 |
| OCC(Cl)CCCl + C -> CCO + ClCCCCl | 0.283 | 0.189 |
| OCC(Cl)CCCl -> OCC=CCCl + Cl | 0.793 | 0.294 |
| OCC(Cl)CCCl + O -> OCCC(Cl)CO + Cl | 0.239 | 0.297 |
| OCC(Cl)CCS -> OC=CCCS + Cl | 0.588 | 0.109 |
| OCC(Cl)CCS -> O=CC(Cl)CCS + [H][H] | 0.893 | 0.497 |
| OCC(Cl)CCS -> C=C(Cl)CCS + O | 0.403 | -0.089 |
| OCC(Cl)CCS + ClCl -> OCC(Cl)CC(S)Cl + Cl | -1.200 | -1.175 |
| OCC(Cl)CCS + C -> CC(Cl)CO + CCS | 0.128 | 0.027 |
| OCC(Cl)CCS + ClCl -> OCC(Cl)C(Cl)CS + Cl | -1.174 | -1.146 |
| OCC(Cl)CCS + C -> CCO + SCCCCl | 0.280 | 0.173 |
| OCC(Cl)CCS + O -> OCC(O)CCS + Cl | 0.205 | 0.240 |